Bond lengths and angles, computed (isolated molecules, atoms numbered as in the SMILES, hydrogens last):

**C=C[C@@H](S)OC/C=C/C1CCC1**

{"bond": "C1=C2", "length_angstrom": 1.331}
{"bond": "C2-C3", "length_angstrom": 1.494}
{"bond": "C3-S4", "length_angstrom": 1.839}
{"bond": "C3-O5", "length_angstrom": 1.395}
{"bond": "O5-C6", "length_angstrom": 1.427}
{"bond": "C6-C7", "length_angstrom": 1.495}
{"bond": "C7=C8", "length_angstrom": 1.335}
{"bond": "C8-C9", "length_angstrom": 1.484}
{"bond": "C9-C10", "length_angstrom": 1.551}
{"bond": "C10-C11", "length_angstrom": 1.543}
{"bond": "C11-C12", "length_angstrom": 1.543}
{"bond": "C12-C9", "length_angstrom": 1.551}

{"angle": "C1-C2-C3", "value_degrees": 124.2}
{"angle": "C2-C3-S4", "value_degrees": 109.9}
{"angle": "C2-C3-O5", "value_degrees": 109.6}
{"angle": "S4-C3-O5", "value_degrees": 113.7}
{"angle": "C3-O5-C6", "value_degrees": 114.7}
{"angle": "O5-C6-C7", "value_degrees": 112.7}
{"angle": "C6-C7-C8", "value_degrees": 123.2}
{"angle": "C7-C8-C9", "value_degrees": 125.3}
{"angle": "C8-C9-C10", "value_degrees": 118.4}
{"angle": "C8-C9-C12", "value_degrees": 118.6}
{"angle": "C10-C9-C12", "value_degrees": 87.4}
{"angle": "C9-C10-C11", "value_degrees": 88.6}
{"angle": "C10-C11-C12", "value_degrees": 88.0}
{"angle": "C11-C12-C9", "value_degrees": 88.5}

**C=C[C@@H](S)OC/C=C\C1CCC1**

{"bond": "C1=C2", "length_angstrom": 1.331}
{"bond": "C2-C3", "length_angstrom": 1.494}
{"bond": "C3-S4", "length_angstrom": 1.841}
{"bond": "C3-O5", "length_angstrom": 1.392}
{"bond": "O5-C6", "length_angstrom": 1.424}
{"bond": "C6-C7", "length_angstrom": 1.490}
{"bond": "C7=C8", "length_angstrom": 1.337}
{"bond": "C8-C9", "length_angstrom": 1.486}
{"bond": "C9-C10", "length_angstrom": 1.551}
{"bond": "C10-C11", "length_angstrom": 1.543}
{"bond": "C11-C12", "length_angstrom": 1.543}
{"bond": "C12-C9", "length_angstrom": 1.552}

{"angle": "C1-C2-C3", "value_degrees": 124.0}
{"angle": "C2-C3-S4", "value_degrees": 109.5}
{"angle": "C2-C3-O5", "value_degrees": 109.9}
{"angle": "S4-C3-O5", "value_degrees": 113.6}
{"angle": "C3-O5-C6", "value_degrees": 113.5}
{"angle": "O5-C6-C7", "value_degrees": 107.9}
{"angle": "C6-C7-C8", "value_degrees": 125.9}
{"angle": "C7-C8-C9", "value_degrees": 128.0}
{"angle": "C8-C9-C10", "value_degrees": 117.9}
{"angle": "C8-C9-C12", "value_degrees": 118.4}
{"angle": "C10-C9-C12", "value_degrees": 87.3}
{"angle": "C9-C10-C11", "value_degrees": 88.5}
{"angle": "C10-C11-C12", "value_degrees": 87.9}
{"angle": "C11-C12-C9", "value_degrees": 88.4}

**C=C[C@@H](S)OC/C=C\CC**

{"bond": "C1=C2", "length_angstrom": 1.330}
{"bond": "C2-C3", "length_angstrom": 1.491}
{"bond": "C3-S4", "length_angstrom": 1.838}
{"bond": "C3-O5", "length_angstrom": 1.401}
{"bond": "O5-C6", "length_angstrom": 1.430}
{"bond": "C6-C7", "length_angstrom": 1.497}
{"bond": "C7=C8", "length_angstrom": 1.337}
{"bond": "C8-C9", "length_angstrom": 1.498}
{"bond": "C9-C10", "length_angstrom": 1.528}

{"angle": "C1-C2-C3", "value_degrees": 123.3}
{"angle": "C2-C3-S4", "value_degrees": 111.1}
{"angle": "C2-C3-O5", "value_degrees": 107.5}
{"angle": "S4-C3-O5", "value_degrees": 113.0}
{"angle": "C3-O5-C6", "value_degrees": 114.4}
{"angle": "O5-C6-C7", "value_degrees": 111.7}
{"angle": "C6-C7-C8", "value_degrees": 126.3}
{"angle": "C7-C8-C9", "value_degrees": 127.7}
{"angle": "C8-C9-C10", "value_degrees": 111.3}

**C=C[C@@H](S)OC/C=C\CO**

{"bond": "C1=C2", "length_angstrom": 1.331}
{"bond": "C2-C3", "length_angstrom": 1.493}
{"bond": "C3-S4", "length_angstrom": 1.838}
{"bond": "C3-O5", "length_angstrom": 1.400}
{"bond": "O5-C6", "length_angstrom": 1.426}
{"bond": "C6-C7", "length_angstrom": 1.499}
{"bond": "C7=C8", "length_angstrom": 1.336}
{"bond": "C8-C9", "length_angstrom": 1.499}
{"bond": "C9-O10", "length_angstrom": 1.428}

{"angle": "C1-C2-C3", "value_degrees": 124.4}
{"angle": "C2-C3-S4", "value_degrees": 109.9}
{"angle": "C2-C3-O5", "value_degrees": 109.6}
{"angle": "S4-C3-O5", "value_degrees": 113.3}
{"angle": "C3-O5-C6", "value_degrees": 114.1}
{"angle": "O5-C6-C7", "value_degrees": 111.2}
{"angle": "C6-C7-C8", "value_degrees": 126.1}
{"angle": "C7-C8-C9", "value_degrees": 126.4}
{"angle": "C8-C9-O10", "value_degrees": 111.2}

**C=C[C@@H](S)OC/C=C/OC**

{"bond": "C1=C2", "length_angstrom": 1.331}
{"bond": "C2-C3", "length_angstrom": 1.495}
{"bond": "C3-S4", "length_angstrom": 1.841}
{"bond": "C3-O5", "length_angstrom": 1.393}
{"bond": "O5-C6", "length_angstrom": 1.427}
{"bond": "C6-C7", "length_angstrom": 1.486}
{"bond": "C7=C8", "length_angstrom": 1.336}
{"bond": "C8-O9", "length_angstrom": 1.349}
{"bond": "O9-C10", "length_angstrom": 1.416}

{"angle": "C1-C2-C3", "value_degrees": 123.9}
{"angle": "C2-C3-S4", "value_degrees": 109.8}
{"angle": "C2-C3-O5", "value_degrees": 109.9}
{"angle": "S4-C3-O5", "value_degrees": 113.3}
{"angle": "C3-O5-C6", "value_degrees": 113.3}
{"angle": "O5-C6-C7", "value_degrees": 108.8}
{"angle": "C6-C7-C8", "value_degrees": 120.7}
{"angle": "C7-C8-O9", "value_degrees": 127.9}
{"angle": "C8-O9-C10", "value_degrees": 115.7}

**C=C[C@@H](S)OC/C=C/Oc1ccccc1**

{"bond": "C1=C2", "length_angstrom": 1.330}
{"bond": "C2-C3", "length_angstrom": 1.500}
{"bond": "C3-S4", "length_angstrom": 1.823}
{"bond": "C3-O5", "length_angstrom": 1.406}
{"bond": "O5-C6", "length_angstrom": 1.429}
{"bond": "C6-C7", "length_angstrom": 1.492}
{"bond": "C7=C8", "length_angstrom": 1.331}
{"bond": "C8-O9", "length_angstrom": 1.364}
{"bond": "O9-C10", "length_angstrom": 1.375}
{"bond": "C10:C11", "length_angstrom": 1.391}
{"bond": "C11:C12", "length_angstrom": 1.387}
{"bond": "C12:C13", "length_angstrom": 1.393}
{"bond": "C13:C14", "length_angstrom": 1.388}
{"bond": "C14:C15", "length_angstrom": 1.393}
{"bond": "C15:C10", "length_angstrom": 1.390}

{"angle": "C1-C2-C3", "value_degrees": 126.8}
{"angle": "C2-C3-S4", "value_degrees": 114.9}
{"angle": "C2-C3-O5", "value_degrees": 105.9}
{"angle": "S4-C3-O5", "value_degrees": 113.8}
{"angle": "C3-O5-C6", "value_degrees": 115.2}
{"angle": "O5-C6-C7", "value_degrees": 112.9}
{"angle": "C6-C7-C8", "value_degrees": 120.9}
{"angle": "C7-C8-O9", "value_degrees": 121.7}
{"angle": "C8-O9-C10", "value_degrees": 117.1}
{"angle": "O9-C10-C11", "value_degrees": 116.2}
{"angle": "O9-C10-C15", "value_degrees": 122.8}
{"angle": "C11-C10-C15", "value_degrees": 120.9}
{"angle": "C10-C11-C12", "value_degrees": 119.4}
{"angle": "C11-C12-C13", "value_degrees": 120.4}